Computed geometry and vibrations of C/N=C(/CS(C)(=O)=O)P(C)C, C6H14NO2PS (gas phase, Å, at the energy minimum):

Harmonic vibrations (cm^-1): 43, 88, 89, 122, 166, 175, 190, 195, 210, 233, 259, 262, 268, 288, 306, 350, 386, 457, 497, 506, 547, 679, 694, 717, 731, 785, 842, 881, 896, 930, 976, 979, 984, 1044, 1085, 1112, 1163, 1189, 1212, 1271, 1316, 1331, 1354, 1369, 1433, 1443, 1454, 1464, 1467, 1480, 1484, 1489, 1494, 1514, 1645, 3006, 3036, 3042, 3065, 3083, 3086, 3121, 3121, 3130, 3139, 3147, 3149, 3173, 3183
Zero-point energy: 5.519 eV
Entropy at 298.15 K (vibrations below 60 cm^-1 counted as 60): 487.0 J/(mol K)
Rotational constants (GHz): 1.210, 0.643, 0.521

25
C6H14NO2PS
H 2.54 0.67 -1.58
H 1.13 -1.22 -2.25
C 2.73 0.35 -0.55
S -1.69 1.29 0.58
H -0.05 2.50 -0.59
C -0.38 0.49 1.49
H 0.03 1.24 2.16
H -1.06 -3.44 0.29
H -0.71 3.41 0.80
H -1.69 3.22 -0.68
H -1.76 -1.81 0.36
C -0.93 -2.44 0.68
H 2.90 -0.73 -0.54
N 1.62 0.77 0.29
H -0.90 -0.27 2.07
H -0.60 -1.04 -1.85
O -2.03 0.46 -0.55
P 0.70 -1.84 0.07
C 0.70 -0.06 0.59
H -0.92 -2.52 1.77
C -0.95 2.76 -0.04
H 3.63 0.86 -0.21
C 0.29 -1.65 -1.71
H 0.11 -2.65 -2.12
O -2.71 1.65 1.52